Geometry and vibrations of C=Cc1cccc2cc(C(C)C)[nH]c12, C13H15N (calculated, gas phase, Å, at the energy minimum)

29
C13H15N
C -0.475 3.225 0.434
C 0.832 2.957 0.546
C 1.440 1.655 0.825
C 2.683 1.590 1.449
C 3.294 0.373 1.777
C 2.688 -0.833 1.467
C 1.456 -0.815 0.804
C 0.595 -1.837 0.282
C -0.465 -1.216 -0.317
C -1.634 -1.793 -1.048
C -1.627 -1.382 -2.521
C -2.958 -1.412 -0.386
N -0.322 0.151 -0.166
C 0.851 0.424 0.498
H -0.814 4.233 0.243
H -1.236 2.473 0.589
H 1.532 3.780 0.455
H 3.181 2.518 1.701
H 4.252 0.381 2.276
H 3.165 -1.771 1.717
H 0.745 -2.902 0.337
H -1.520 -2.877 -0.993
H -0.695 -1.671 -3.004
H -1.740 -0.302 -2.626
H -2.455 -1.852 -3.051
H -3.792 -1.878 -0.910
H -2.982 -1.728 0.656
H -3.112 -0.332 -0.414
H -0.887 0.841 -0.623

Vibrational wavenumbers, cm⁻¹: 29, 81, 100, 118, 165, 208, 213, 231, 259, 269, 290, 369, 393, 419, 456, 496, 502, 560, 578, 585, 635, 696, 707, 728, 755, 785, 821, 877, 896, 907, 923, 932, 972, 973, 991, 997, 1025, 1076, 1080, 1108, 1138, 1151, 1187, 1204, 1240, 1254, 1311, 1328, 1339, 1344, 1369, 1380, 1404, 1424, 1440, 1459, 1478, 1491, 1498, 1508, 1513, 1533, 1608, 1635, 1652, 1676, 3030, 3032, 3054, 3100, 3107, 3123, 3125, 3149, 3156, 3174, 3186, 3203, 3242, 3246, 3675
Zero-point energy: 648.2 kJ/mol
Entropy at 298.15 K (vibrations below 60 cm^-1 counted as 60): 467.6 J/(mol K)
Rotational constants (GHz): 1.129, 0.506, 0.380